**Geometry (calculated, isolated molecules, Å, at the energy minimum)**

C=CC[C@@H]1CC[C@@H](P(C)C)[C@H]1Oc1cnnc(OC(F)(F)F)n1, C14H19F3N3O2P:

Rotational constants (GHz): 0.335, 0.130, 0.106

42
C=CC[C@@H]1CC[C@@H](P(C)C)[C@H]1Oc1cnnc(OC(F)(F)F)n1
C 5.24 1.70 0.95
H -4.98 0.26 -1.02
F 6.09 1.14 0.11
H -0.16 2.68 2.98
C -1.40 -2.11 0.51
C -2.00 2.40 -1.88
H 1.90 -3.32 0.67
H 0.36 -2.01 -1.66
H 1.46 -5.37 -0.56
H -2.57 3.26 -2.24
H -4.99 1.80 -1.88
N 1.78 1.10 0.76
C -2.53 -1.08 0.48
N 3.02 2.48 2.27
C 1.34 -3.28 -0.26
H -1.06 2.77 -1.48
H -2.66 -0.61 1.46
C -4.37 0.95 -1.60
H 0.54 -4.42 -1.84
H 1.72 -1.26 -0.81
H -2.01 -0.48 -1.52
H 0.09 0.51 -0.90
H -4.03 0.44 -2.51
H -1.51 -2.81 -0.33
C -0.54 0.10 -0.12
C -0.09 -1.31 0.32
C 0.74 2.37 2.47
C 2.89 1.66 1.26
O -0.50 1.03 1.00
C -2.01 -0.04 -0.51
H -1.79 1.75 -2.73
P -2.96 1.54 -0.57
H -1.39 -2.71 1.42
C 1.10 -4.42 -0.92
N 1.88 2.85 2.89
H 0.43 -1.21 1.28
C 0.86 -1.93 -0.69
C 0.69 1.47 1.38
H -3.48 -1.51 0.18
F 5.57 1.34 2.18
F 5.35 3.01 0.84
O 4.00 1.25 0.59

C=CC[C@@H]1CC[C@H](P(C)C)[C@@H]1Oc1cnnc(OC(F)(F)F)n1, C14H19F3N3O2P:

Rotational constants (GHz): 0.340, 0.158, 0.128

42
C=CC[C@@H]1CC[C@H](P(C)C)[C@@H]1Oc1cnnc(OC(F)(F)F)n1
C -0.86 3.61 -3.61
F 0.33 4.14 -3.83
H 3.87 -2.29 -0.24
H 0.25 -3.03 3.01
C 0.09 1.52 0.35
C 0.40 -2.06 2.54
H -4.18 1.24 1.08
C 0.89 -1.65 0.15
F -1.34 3.18 -4.76
H 2.33 -1.39 1.76
H 1.82 -0.73 -3.41
C -0.86 -1.60 1.79
H -1.04 -0.63 -0.18
C -1.86 -0.84 2.65
C -0.31 -0.82 0.60
H 1.99 -3.07 1.39
H -1.36 0.01 3.12
O -0.80 2.51 -2.79
C 3.29 -2.19 -1.16
N 0.51 3.85 0.19
N -0.36 1.46 -0.88
C 1.18 -1.05 -2.59
F -1.67 4.54 -3.14
H -3.66 -1.11 1.40
C 1.53 -2.09 1.48
H 3.98 -1.95 -1.97
N 0.06 3.80 -1.08
H -2.73 1.72 2.12
C 0.54 2.75 0.90
H 0.29 -0.42 -2.59
H 0.91 2.80 1.91
H 0.90 -2.09 -2.74
C -3.33 0.94 1.67
H 2.80 -3.14 -1.38
C -0.33 2.63 -1.51
H 0.64 -1.35 3.32
C -3.04 -0.35 1.86
H -2.20 -1.50 3.45
P 2.07 -0.82 -1.00
H -1.36 -2.48 1.36
O 0.14 0.45 1.13
H 0.48 -2.53 -0.36

CCC[C@@H](N=O)P(C)C, C6H14NOP:

Rotational constants (GHz): 2.107, 0.787, 0.663

23
CCC[C@@H](N=O)P(C)C
H 0.82 -0.54 -1.40
H -0.13 1.07 1.04
H -2.54 -2.70 -1.77
H -3.47 -1.00 0.40
C 0.21 -0.38 -0.50
H -2.00 -1.51 1.26
N 0.56 -1.38 0.50
C -2.43 -0.76 0.61
C 1.88 1.34 0.32
P -1.57 -0.64 -1.02
H 1.66 3.49 0.23
H 1.55 2.83 1.86
H 3.12 2.96 1.07
H -0.03 1.75 -0.58
C 2.07 2.73 0.90
H -0.89 -2.53 -2.37
C -1.53 -2.41 -1.49
H 2.42 1.25 -0.62
H -2.40 0.21 1.11
C 0.41 1.01 0.09
O 1.15 -2.35 0.06
H 2.32 0.60 1.00
H -1.18 -3.06 -0.70